**Conformers of C[C@@H]1[C@H](NO)CCN1/C=N/O (calculated, isolated molecules, atoms numbered as in the SMILES, hydrogens last, ±0.1 kcal/mol)**

| conformer | shape | relative energy (kcal/mol) |
| --- | --- | --- |
| 1 | C2-C3-N4-O5 56°; C3-N4-O5-H18 125°; C7-N8-C9-N10 -10°; C9-N10-O11-H24 179° | 0.00 |
| 2 | C2-C3-N4-O5 58°; C3-N4-O5-H18 124°; C7-N8-C9-N10 161°; C9-N10-O11-H24 -179° | 0.37 |
| 3 | C2-C3-N4-O5 -170°; C3-N4-O5-H18 -126°; C7-N8-C9-N10 -11°; C9-N10-O11-H24 -179° | 0.46 |
| 4 | C2-C3-N4-O5 76°; C3-N4-O5-H18 -126°; C7-N8-C9-N10 161°; C9-N10-O11-H24 -179° | 0.89 |
| 5 | C2-C3-N4-O5 -178°; C3-N4-O5-H18 -126°; C7-N8-C9-N10 -9°; C9-N10-O11-H24 -180° | 1.19 |